Bond dissociation enthalpies of c1nc2c(o1)COCC2 (calculated, gas phase, 298.15 K, ±0.02 eV)

bond: radicals formed; bond dissociation enthalpy (eV)
C-H: [c]1nc2c(o1)COCC2 + [H] (hydrogen atom); 5.152
C-H: [CH]1Cc2ncoc2CO1 + [H] (hydrogen atom); 4.216
C-H: [CH]1COCc2ocnc21 + [H] (hydrogen atom); 3.932
C-H: [CH]1OCCc2ncoc21 + [H] (hydrogen atom); 3.614